# Weakest bonds, computed (isolated molecules, 298.15 K, ±0.4 kcal/mol)

molecule,weakest bond,bond dissociation enthalpy (kcal/mol)
OOCC(F)F,O-O,44.4